# Effects of one substituent (calculated, isolated molecules, 298.15 K, ±2 kJ/mol)

## Bond dissociation enthalpy

substituent     molecule                product                         bond dissociation enthalpy (kJ/mol)
ethynyl         C#CCC(N)CC(N)=O         C#C[CH2] + N[CH]CC(N)=O         306.1
dimethylamino   CN(C)CC(N)CC(N)=O       [CH2]N(C)C + N[CH]CC(N)=O       313.3
methylthio      CSCC(N)CC(N)=O          [CH2]SC + N[CH]CC(N)=O          320.3
cyano           N#CCC(N)CC(N)=O         [CH2]C#N + N[CH]CC(N)=O         322.9
formyl          NC(=O)CC(N)CC=O         N[CH]CC(N)=O + [CH2]C=O         324.3
amino           NCC(N)CC(N)=O           [CH2]N + N[CH]CC(N)=O           325.0
mercapto        NC(=O)CC(N)CS           N[CH]CC(N)=O + [CH2]S           326.1
tert-butyl      CC(C)(C)CC(N)CC(N)=O    [CH2]C(C)(C)C + N[CH]CC(N)=O    339.6
carbamoyl       NC(=O)CC(N)CC(N)=O      [CH2]C(N)=O + N[CH]CC(N)=O      343.2
methyl          CCC(N)CC(N)=O           [CH2]C + N[CH]CC(N)=O           345.1
chloro          NC(=O)CC(N)CCl          N[CH]CC(N)=O + [CH2]Cl          345.9
isopropyl       CC(C)CC(N)CC(N)=O       [CH2]C(C)C + N[CH]CC(N)=O       346.7
ethyl           CCCC(N)CC(N)=O          [CH2]CC + N[CH]CC(N)=O          346.8
acetoxy         CC(=O)OCC(N)CC(N)=O     [CH2]OC(C)=O + N[CH]CC(N)=O     348.1
H               CC(N)CC(N)=O            [CH3] + N[CH]CC(N)=O            348.7
aminomethyl     NCCC(N)CC(N)=O          [CH2]CN + N[CH]CC(N)=O          348.8
bromo           NC(=O)CC(N)CBr          N[CH]CC(N)=O + [CH2]Br          350.6
benzyl          NC(=O)CC(N)CCc1ccccc1   N[CH]CC(N)=O + [CH2]Cc1ccccc1   351.5
fluoro          NC(=O)CC(N)CF           N[CH]CC(N)=O + [CH2]F           358.6
methylsulfonyl  CS(=O)(=O)CC(N)CC(N)=O  [CH2]S(C)(=O)=O + N[CH]CC(N)=O  368.0

## Deprotonation enthalpy

substituent    molecule                   product                       deprotonation enthalpy (kJ/mol)
nitro          CC(C)CNC(=O)C[N+](=O)[O-]  CC(C)C[N-]C(=O)C[N+](=O)[O-]  1446.2
cyano          CC(C)CNC(=O)CC#N           CC(C)C[N-]C(=O)CC#N           1455.2
acetamido      CC(=O)NCC(=O)NCC(C)C       CC(=O)NCC(=O)[N-]CC(C)C       1458.6
hydroxymethyl  CC(C)CNC(=O)CCO            CC(C)C[N-]C(=O)CCO            1465.8
mercapto       CC(C)CNC(=O)CS             CC(C)C[N-]C(=O)CS             1471.5
acetoxy        CC(=O)OCC(=O)NCC(C)C       CC(=O)OCC(=O)[N-]CC(C)C       1474.2
acetyl         CC(=O)CC(=O)NCC(C)C        CC(=O)CC(=O)[N-]CC(C)C        1476.4
propargyl      C#CCCC(=O)NCC(C)C          C#CCCC(=O)[N-]CC(C)C          1484.6
oxiranyl       CC(C)CNC(=O)CC1CO1         CC(C)C[N-]C(=O)CC1CO1         1488.1
phenyl         CC(C)CNC(=O)Cc1ccccc1      CC(C)C[N-]C(=O)Cc1ccccc1      1489.5
methylthio     CSCC(=O)NCC(C)C            CSCC(=O)[N-]CC(C)C            1490.6
vinyl          C=CCC(=O)NCC(C)C           C=CCC(=O)[N-]CC(C)C           1491.7
fluoro         CC(C)CNC(=O)CF             CC(C)C[N-]C(=O)CF             1491.9
ethynyl        C#CCC(=O)NCC(C)C           C#CCC(=O)[N-]CC(C)C           1492.5
aminomethyl    CC(C)CNC(=O)CCN            CC(C)C[N-]C(=O)CCN            1495.0
tert-butyl     CC(C)CNC(=O)CC(C)(C)C      CC(C)C[N-]C(=O)CC(C)(C)C      1495.2
isopropyl      CC(C)CNC(=O)CC(C)C         CC(C)C[N-]C(=O)CC(C)C         1498.5
cyclopropyl    CC(C)CNC(=O)CC1CC1         CC(C)C[N-]C(=O)CC1CC1         1500.1
methoxy        COCC(=O)NCC(C)C            COCC(=O)[N-]CC(C)C            1500.8
H              CC(=O)NCC(C)C              CC(=O)[N-]CC(C)C              1505.1

## Proton affinity

substituent      molecule                  product                       proton affinity (kJ/mol)
cyano            N#Cc1nc(C(N)=O)co1        N#Cc1[nH+]c(C(N)=O)co1        809.4
fluoro           NC(=O)c1coc(F)n1          NC(=O)c1coc(F)[nH+]1          831.9
chloro           NC(=O)c1coc(Cl)n1         NC(=O)c1coc(Cl)[nH+]1         853.1
carboxy          NC(=O)c1coc(C(=O)O)n1     NC(=O)c1coc(C(=O)O)[nH+]1     856.0
bromo            NC(=O)c1coc(Br)n1         NC(=O)c1coc(Br)[nH+]1         859.6
H                NC(=O)c1cocn1             NC(=O)c1coc[nH+]1             864.0
acetyl           CC(=O)c1nc(C(N)=O)co1     CC(=O)c1[nH+]c(C(N)=O)co1     865.9
methoxycarbonyl  COC(=O)c1nc(C(N)=O)co1    COC(=O)c1[nH+]c(C(N)=O)co1    872.0
mercapto         NC(=O)c1coc(S)n1          NC(=O)c1coc(S)[nH+]1          879.7
methyl           Cc1nc(C(N)=O)co1          Cc1[nH+]c(C(N)=O)co1          893.3
vinyl            C=Cc1nc(C(N)=O)co1        C=Cc1[nH+]c(C(N)=O)co1        893.6
methoxy          COc1nc(C(N)=O)co1         COc1[nH+]c(C(N)=O)co1         894.9
hydroxymethyl    NC(=O)c1coc(CO)n1         NC(=O)c1coc(CO)[nH+]1         895.8
methylthio       CSc1nc(C(N)=O)co1         CSc1[nH+]c(C(N)=O)co1         897.5
acetoxy          CC(=O)Oc1nc(C(N)=O)co1    CC(=O)Oc1[nH+]c(C(N)=O)co1    898.4
ethyl            CCc1nc(C(N)=O)co1         CCc1[nH+]c(C(N)=O)co1         900.0
isopropyl        CC(C)c1nc(C(N)=O)co1      CC(C)c1[nH+]c(C(N)=O)co1      904.6
cyclopropyl      NC(=O)c1coc(C2CC2)n1      NC(=O)c1coc(C2CC2)[nH+]1      906.1
tert-butyl       CC(C)(C)c1nc(C(N)=O)co1   CC(C)(C)c1[nH+]c(C(N)=O)co1   911.7
benzyl           NC(=O)c1coc(Cc2ccccc2)n1  NC(=O)c1coc(Cc2ccccc2)[nH+]1  915.8